## Conformers, calculated (gas phase, atoms numbered as in the SMILES, hydrogens last, from a machine-learned potential, ±0.4 kJ/mol)

### FC(F)c1cc(-c2cccs2)n[nH]1

| conformer | shape | ΔE (kJ/mol) |
| --- | --- | --- |
| 1 | F1-C2-C4-C5 168°; C5-C6-C7-C8 1° | 0.00 |
| 2 | F1-C2-C4-C5 -153°; C5-C6-C7-C8 166° | 1.31 |

### O=Cc1cc(Br)ccn1

| conformer | shape | ΔE (kJ/mol) |
| --- | --- | --- |
| 1 | O1-C2-C3-C4 1° | 0.00 |
| 2 | O1-C2-C3-C4 -179° | 18.08 |

### CO[C@@H]1COC(=O)C1

| conformer | shape | ΔE (kJ/mol) |
| --- | --- | --- |
| 1 | C1-O2-C3-C4 -171° | 0.00 |
| 2 | C1-O2-C3-C4 -79° | 0.36 |
| 3 | C1-O2-C3-C4 -173° | 0.94 |
| 4 | C1-O2-C3-C4 -74° | 3.06 |
| 5 | C1-O2-C3-C4 58° | 4.83 |

### ONCC[C@@H]1CCC[C@@H](F)CC1

| conformer | shape | ΔE (kJ/mol) |
| --- | --- | --- |
| 1 | H13-O1-N2-C3 -125°; O1-N2-C3-C4 76°; N2-C3-C4-C5 -178°; C3-C4-C5-C6 -59° | 0.00 |
| 2 | H13-O1-N2-C3 126°; O1-N2-C3-C4 58°; N2-C3-C4-C5 -175°; C3-C4-C5-C6 -57° | 1.91 |
| 3 | H13-O1-N2-C3 -126°; O1-N2-C3-C4 -169°; N2-C3-C4-C5 -173°; C3-C4-C5-C6 -57° | 2.03 |
| 4 | H13-O1-N2-C3 -125°; O1-N2-C3-C4 -177°; N2-C3-C4-C5 61°; C3-C4-C5-C6 -169° | 3.58 |
| 5 | H13-O1-N2-C3 -127°; O1-N2-C3-C4 -169°; N2-C3-C4-C5 -57°; C3-C4-C5-C6 -62° | 4.04 |

### ONCC[C@@H]1CCC[C@H](F)CC1

| conformer | shape | ΔE (kJ/mol) |
| --- | --- | --- |
| 1 | H13-O1-N2-C3 -126°; O1-N2-C3-C4 73°; N2-C3-C4-C5 54°; C3-C4-C5-C6 -169° | 0.00 |
| 2 | H13-O1-N2-C3 -128°; O1-N2-C3-C4 -170°; N2-C3-C4-C5 -57°; C3-C4-C5-C6 -55° | 0.85 |
| 3 | H13-O1-N2-C3 125°; O1-N2-C3-C4 51°; N2-C3-C4-C5 54°; C3-C4-C5-C6 -171° | 1.62 |
| 4 | H13-O1-N2-C3 -126°; O1-N2-C3-C4 -169°; N2-C3-C4-C5 -170°; C3-C4-C5-C6 -59° | 2.05 |
| 5 | H13-O1-N2-C3 124°; O1-N2-C3-C4 172°; N2-C3-C4-C5 -177°; C3-C4-C5-C6 -56° | 2.23 |

### CS[C@@H]1CCCC[C@H]1CO

| conformer | shape | ΔE (kJ/mol) |
| --- | --- | --- |
| 1 | C1-S2-C3-C4 65°; C7-C8-C9-O10 -159°; C8-C9-O10-H26 -65°; S2 on C3 equatorial; C9 on C8 equatorial | 0.00 |
| 2 | C1-S2-C3-C4 -76°; C7-C8-C9-O10 -156°; C8-C9-O10-H26 -65°; S2 on C3 equatorial; C9 on C8 equatorial | 3.95 |
| 3 | C1-S2-C3-C4 -76°; C7-C8-C9-O10 64°; C8-C9-O10-H26 170°; S2 on C3 equatorial; C9 on C8 equatorial | 7.78 |
| 4 | C1-S2-C3-C4 68°; C7-C8-C9-O10 63°; C8-C9-O10-H26 168°; S2 on C3 equatorial; C9 on C8 equatorial | 7.97 |
| 5 | C1-S2-C3-C4 72°; C7-C8-C9-O10 -58°; C8-C9-O10-H26 -174°; S2 on C3 equatorial; C9 on C8 equatorial | 8.61 |